**Conformers (calculated, isolated molecules, atoms numbered as in the SMILES, hydrogens last, machine-learned potential, ±0.4 kJ/mol)**

CC/C(=C/COC)C1CC1

conformer: shape, relative energy (kJ/mol)
- 1: C1-C2-C3-C4 116°; C3-C4-C5-O6 -106°; C4-C5-O6-C7 -177°; C2-C3-C8-C9 -64°, 0.0
- 2: C1-C2-C3-C4 2°; C3-C4-C5-O6 -103°; C4-C5-O6-C7 -179°; C2-C3-C8-C9 -138°, 0.9
- 3: C1-C2-C3-C4 117°; C3-C4-C5-O6 -134°; C4-C5-O6-C7 72°; C2-C3-C8-C9 -119°, 1.8
- 4: C1-C2-C3-C4 -119°; C3-C4-C5-O6 -121°; C4-C5-O6-C7 72°; C2-C3-C8-C9 55°, 2.2
- 5: C1-C2-C3-C4 -118°; C3-C4-C5-O6 -142°; C4-C5-O6-C7 -178°; C2-C3-C8-C9 62°, 2.6

CC(C)[C@H](C)Oc1ccn([C@H](O)N2CCC[C@@H](N(C)C)C2)n1

- 1: C1-C2-C4-C5 -72°; C2-C4-O6-C7 -77°; C4-O6-C7-C8 177°; C9-N10-C11-O12 14°; N10-C11-O12-H37 -166°; C11 on N13 axial; N18 on C17 axial; hydrogen bond O12-H···N18 1.81 Å, 0.0
- 2: C1-C2-C4-C5 -73°; C2-C4-O6-C7 -77°; C4-O6-C7-C8 -7°; C9-N10-C11-O12 10°; N10-C11-O12-H37 -165°; C11 on N13 axial; N18 on C17 axial; hydrogen bond O12-H···N18 1.80 Å, 12.1
- 3: C1-C2-C4-C5 -73°; C2-C4-O6-C7 -79°; C4-O6-C7-C8 179°; C9-N10-C11-O12 -122°; N10-C11-O12-H37 -67°; C11 on N13 axial; N18 on C17 equatorial, 23.5
- 4: C1-C2-C4-C5 -65°; C2-C4-O6-C7 -163°; C4-O6-C7-C8 18°; C9-N10-C11-O12 30°; N10-C11-O12-H37 -161°; C11 on N13 axial; N18 on C17 equatorial, 24.9
- 5: C1-C2-C4-C5 61°; C2-C4-O6-C7 -159°; C4-O6-C7-C8 5°; C9-N10-C11-O12 29°; N10-C11-O12-H37 -160°; C11 on N13 axial; N18 on C17 equatorial, 25.5

CC(C)[C@H](C)Oc1ccn([C@@H](O)N2CCC[C@@H](N(C)C)C2)n1

- 1: C1-C2-C4-C5 -174°; C2-C4-O6-C7 -155°; C4-O6-C7-C8 -179°; C9-N10-C11-O12 -159°; N10-C11-O12-H37 -28°; C11 on N13 axial; N18 on C17 equatorial; hydrogen bond O12-H···N22 2.01 Å, 0.0
- 2: C1-C2-C4-C5 60°; C2-C4-O6-C7 -64°; C4-O6-C7-C8 -37°; C9-N10-C11-O12 -27°; N10-C11-O12-H37 160°; C11 on N13 axial; N18 on C17 equatorial, 6.1
- 3: C1-C2-C4-C5 -57°; C2-C4-O6-C7 -158°; C4-O6-C7-C8 4°; C9-N10-C11-O12 125°; N10-C11-O12-H37 65°; C11 on N13 axial; N18 on C17 equatorial, 14.6
- 4: C1-C2-C4-C5 -72°; C2-C4-O6-C7 -78°; C4-O6-C7-C8 175°; C9-N10-C11-O12 -159°; N10-C11-O12-H37 -26°; hydrogen bond O12-H···N22 2.01 Å, 16.8
- 5: C1-C2-C4-C5 176°; C2-C4-O6-C7 -103°; C4-O6-C7-C8 173°; C9-N10-C11-O12 178°; N10-C11-O12-H37 14°; hydrogen bond O12-H···N22 1.94 Å, 19.0